## Geometry and vibrations of C/N=C(\Cc1ccccc1)c1ccc(C#N)cc1, C16H14N2 (computed, gas phase, Å, at the energy minimum)

32
C16H14N2
C -3.080 -0.397 2.391
N -0.244 2.415 -0.598
C 0.086 0.199 -1.653
C 3.552 -1.987 -0.302
H -3.577 1.655 2.789
H -2.393 -2.337 1.784
H 3.884 -0.339 1.031
H -0.687 -0.513 -1.944
C -1.487 -0.769 0.627
C 1.605 -1.805 -1.708
C 2.129 -0.044 -0.163
H 0.352 0.750 -2.555
H 0.956 3.982 -1.228
H 2.947 -3.475 -1.727
C -2.987 0.983 2.183
C -2.325 -1.272 1.614
H 4.420 -2.538 0.029
C -0.484 1.161 -0.637
C -3.955 -0.912 3.404
N -4.664 -1.329 4.220
C -2.145 1.475 1.203
C 1.297 -0.562 -1.153
C -1.387 0.606 0.410
H -2.056 2.537 1.031
C 0.647 3.003 -1.584
H -0.897 -1.461 0.045
C 2.724 -2.513 -1.289
C 3.250 -0.752 0.259
H 0.961 -2.220 -2.474
H 1.896 0.910 0.292
H 0.122 3.144 -2.531
H 1.541 2.403 -1.770

Frequencies (harmonic, cm-1): 21, 30, 44, 67, 98, 103, 119, 177, 185, 204, 270, 285, 318, 394, 406, 411, 411, 465, 476, 516, 538, 553, 562, 626, 651, 666, 704, 718, 742, 759, 813, 825, 855, 861, 871, 914, 941, 980, 990, 1004, 1008, 1018, 1021, 1039, 1051, 1091, 1105, 1109, 1130, 1160, 1174, 1194, 1203, 1206, 1216, 1223, 1294, 1317, 1327, 1336, 1347, 1373, 1433, 1436, 1482, 1488, 1501, 1528, 1533, 1545, 1604, 1632, 1652, 1656, 1689, 2279, 3016, 3058, 3083, 3098, 3130, 3169, 3176, 3188, 3197, 3197, 3203, 3210, 3212, 3221
Zero-point energy: 7.013 eV
Entropy at 298.15 K (vibrations below 60 cm^-1 counted as 60): 531.3 J/(mol K)
Rotational constants (GHz): 0.670, 0.245, 0.198